# Bonds broken and formed, calculated (isolated molecules, 298.15 K, bond dissociation enthalpies in kJ/mol, machine-learned potential, ±2 kJ/mol)

CC(=O)c1ccccc1S(C)(=O)=O + hydrogen, [H][H] → acetaldehyde, CC=O + methylsulfonylbenzene, CS(=O)(=O)c1ccccc1: ΔH -12.6 kJ/mol
  broken: C-C in CC(=O)c1ccccc1S(C)(=O)=O 403.7, H-H in hydrogen, [H][H] 435.4
  formed: C-H in acetaldehyde, CC=O 372.9, C-H in methylsulfonylbenzene, CS(=O)(=O)c1ccccc1 478.8

CC(=O)c1ccccc1[N+](=O)[O-] + hydrogen sulfide, S → CC(=O)c1ccccc1S + O=[NH+][O-]: ΔH 4.2 kJ/mol
  broken: C-N in CC(=O)c1ccccc1[N+](=O)[O-] 278.0, S-H in hydrogen sulfide, S 380.5
  formed: C-S in CC(=O)c1ccccc1S 359.8, N-H in O=[NH+][O-] 294.5